## Conformers, calculated (gas phase, atoms numbered as in the SMILES, hydrogens last, ±0.4 kJ/mol)

### C=C[C@H]1NC[C@]2(NC(C)=O)CC[C@H]12

{"conformer": "1", "shape": "C1-C2-C3-N4 10°; C5-C6-N7-C8 172°; C6-N7-C8-C9 -175°", "relative_energy_kj_per_mol": 0.0}
{"conformer": "2", "shape": "C1-C2-C3-N4 8°; C5-C6-N7-C8 -69°; C6-N7-C8-C9 179°", "relative_energy_kj_per_mol": 3.5}
{"conformer": "3", "shape": "C1-C2-C3-N4 7°; C5-C6-N7-C8 -68°; C6-N7-C8-C9 176°", "relative_energy_kj_per_mol": 3.5}
{"conformer": "4", "shape": "C1-C2-C3-N4 121°; C5-C6-N7-C8 69°; C6-N7-C8-C9 173°; hydrogen bond N4-H···O10 2.21 Å", "relative_energy_kj_per_mol": 6.0}
{"conformer": "5", "shape": "C1-C2-C3-N4 125°; C5-C6-N7-C8 -74°; C6-N7-C8-C9 172°", "relative_energy_kj_per_mol": 6.7}

### C=C[C@H]1NCC[C@H](C(=O)N[C@H]2CS[C@@H]3[C@@H]2CNC[C@H]3C(C)C)O1

{"conformer": "1", "shape": "C1-C2-C3-N4 -126°; C6-C7-C8-O9 29°; C7-C8-N10-C11 180°; C8-N10-C11-C12 143°; C18-C19-C20-C21 80°; C2 on C3 equatorial; C8 on C7 axial; S13 on C14 equatorial; C11 on C15 equatorial; C20 on C19 equatorial", "relative_energy_kj_per_mol": 0.0}
{"conformer": "2", "shape": "C1-C2-C3-N4 22°; C6-C7-C8-O9 27°; C7-C8-N10-C11 -179°; C8-N10-C11-C12 142°; C18-C19-C20-C21 80°; C2 on C3 equatorial; C8 on C7 axial; S13 on C14 equatorial; C11 on C15 equatorial; C20 on C19 equatorial", "relative_energy_kj_per_mol": 1.8}
{"conformer": "3", "shape": "C1-C2-C3-N4 24°; C6-C7-C8-O9 46°; C7-C8-N10-C11 178°; C8-N10-C11-C12 129°; C18-C19-C20-C21 -64°", "relative_energy_kj_per_mol": 21.5}
{"conformer": "4", "shape": "C1-C2-C3-N4 20°; C6-C7-C8-O9 -124°; C7-C8-N10-C11 180°; C8-N10-C11-C12 75°; C18-C19-C20-C21 79°; C2 on C3 equatorial; C8 on C7 axial; S13 on C14 equatorial; C11 on C15 equatorial; C20 on C19 equatorial", "relative_energy_kj_per_mol": 27.3}
{"conformer": "5", "shape": "C1-C2-C3-N4 119°; C6-C7-C8-O9 -93°; C7-C8-N10-C11 -172°; C8-N10-C11-C12 76°; C18-C19-C20-C21 -62°; C2 on C3 equatorial; C8 on C7 axial; S13 on C14 equatorial; C11 on C15 equatorial; C20 on C19 equatorial", "relative_energy_kj_per_mol": 27.5}